## Computed isomers (isolated molecules, 298.15 K)

### C11H13NO6 (±0.03 eV)

isomer	relative enthalpy (eV)
CO[C@@](O)(CC(=O)O)Cc1ccc([N+](=O)[O-])cc1	0.000
CC(=O)OC[C@@H](O)[C@H](O)c1ccc([N+](=O)[O-])cc1	0.233
COC(=O)[C@@H](O)[C@@H](O)Cc1ccc([N+](=O)[O-])cc1	0.357
CO[C@@](O)(COC(C)=O)c1ccc([N+](=O)[O-])cc1	0.412
COC(=O)C[C@@](O)(OC)c1ccc([N+](=O)[O-])cc1	0.438

### C13H14N2O2S (±0.03 eV)

isomer	relative enthalpy (eV)
N[C@@H](C(=O)NCOc1ccccc1)c1cccs1	0.000
C=C[C@@H](N/C=C/c1ccc(C#N)cc1)S(C)(=O)=O	1.559
NC[C@@H](Cc1cccs1)c1ccc([N+](=O)[O-])cc1	2.674

### C11H14S (±0.01 eV)

isomer	relative enthalpy (eV)
CCC/C=C/c1cccc(S)c1	0.000
CCC/C=C\c1cccc(S)c1	0.073

### C6H11NO2 (±0.008 eV)

isomer	relative enthalpy (eV)
CC/C(CC(=O)O)=N\C	0.000
CC/C(CC(=O)O)=N/C	0.107

### C14H14O2 (±0.011 eV)

isomer	relative enthalpy (eV)
CC#C[C@@H]1COC(=O)[C@H]1Cc1ccccc1	0.000
CC#C[C@@H]1COC(=O)[C@@H]1Cc1ccccc1	0.052

### C9H7N3O5 (±0.012 eV)

isomer	relative enthalpy (eV)
O=C1N[C@@H]([N+](=O)[O-])[C@@H]1c1ccc([N+](=O)[O-])cc1	0.000
O=C1N[C@@H]([N+](=O)[O-])[C@H]1c1ccc([N+](=O)[O-])cc1	0.012

### C13H23NOS (±0.011 eV)

isomer	relative enthalpy (eV)
N[C@@H]1CCC[C@@H]1S[C@H]1C[C@@H]2CC[C@H]2CCO1	0.000
N[C@@H]1CCC[C@@H]1S[C@@H]1C[C@@H]2CC[C@H]2CCO1	0.004
N[C@@H]1CCC[C@@H]1S[C@@H]1C[C@@H]2CC[C@@H]2CCO1	0.042
N[C@@H]1CCC[C@@H]1S[C@@H]1C[C@H]2CC[C@@H]2CCO1	0.052

### C11H12N2S (±0.03 eV)

isomer	relative enthalpy (eV)
CSc1ccc2ccc(CN)nc2c1	0.000
CN(C)c1ccc2ccc(S)cc2n1	0.108
NCc1ccc(-c2ccc(N)cc2)s1	0.172
CN(C)c1ccc2ccc(S)nc2c1	0.277
CSc1cc(-c2ccc(C)cc2)n[nH]1	0.495
c1csc(CCCc2ccnnc2)c1	1.438
c1ccc2c(CNC3CC3)snc2c1	1.510
C#CCNC(=S)NCc1ccccc1	1.887